## Computed tautomers (isolated molecules, 298.15 K, machine-learned potential, ±2 kJ/mol)

tautomer A: tautomer B, ΔH (A to B) (kJ/mol), ΔG (A to B) (kJ/mol)
C=COC(CC=S)c1ccc(C#N)cc1: C=COC(C=CS)c1ccc(C#N)cc1, -4, -3
NC(=C(O)NC=CO)C(F)(F)F: NC(C(=O)NCC=O)C(F)(F)F, -106, -103
NC(=C(O)NCC=O)C(F)(F)F: NC(C(=O)NCC=O)C(F)(F)F, -79, -80
NC(C(O)=NCC=O)C(F)(F)F: NC(C(=O)NCC=O)C(F)(F)F, -59, -60
NC(C(O)=NC=CO)C(F)(F)F: NC(C(=O)NCC=O)C(F)(F)F, -62, -65
C=C(O)N1CCC(N=C(C)O)CC1: CC(=O)NC1CCN(C(C)=O)CC1, -147, -150
CC(=O)N1CCC(N=C(C)O)CC1: CC(=O)NC1CCN(C(C)=O)CC1, -47, -50
C=C(O)NC1CCN(C(=C)O)CC1: CC(=O)NC1CCN(C(C)=O)CC1, -197, -203
C=C(O)N1CCC(NC(C)=O)CC1: CC(=O)NC1CCN(C(C)=O)CC1, -94, -96
CC(C)C[Si](C)(C)CN(C)COc1nn[nH]c1F: CC(C)C[Si](C)(C)CN(C)COc1[nH]nnc1F, -16, -13
CC(C)C[Si](C)(C)CN(C)COc1n[nH]nc1F: CC(C)C[Si](C)(C)CN(C)COc1[nH]nnc1F, 32, 32